**Conformers (calculated, gas phase, atoms numbered as in the SMILES, hydrogens last, ±0.4 kJ/mol)**

**CN(C)[C@@H]1CCN(CO)C(=O)C1**

conformer: shape, ΔE (kJ/mol)
1: C1-N2-C4-C5 -65°; C6-N7-C8-O9 91°; N7-C8-O9-H26 70°; hydrogen bond O9-H···O11 2.27 Å, 0.0
2: C1-N2-C4-C5 66°; C6-N7-C8-O9 90°; N7-C8-O9-H26 70°; hydrogen bond O9-H···O11 2.26 Å, 1.2
3: C1-N2-C4-C5 171°; C6-N7-C8-O9 -104°; N7-C8-O9-H26 -68°; hydrogen bond O9-H···O11 2.25 Å, 1.9
4: C1-N2-C4-C5 51°; C6-N7-C8-O9 90°; N7-C8-O9-H26 70°; hydrogen bond O9-H···O11 2.25 Å, 1.9
5: C1-N2-C4-C5 50°; C6-N7-C8-O9 -104°; N7-C8-O9-H26 -68°; hydrogen bond O9-H···O11 2.23 Å, 4.1

**CN(C)[C@@H]1CCN(S)C(=O)C1**

1: C1-N2-C4-C5 -66°; C6-N7-S8-H23 -159°, 0.0
2: C1-N2-C4-C5 -65°; C6-N7-S8-H23 164°, 1.7
3: C1-N2-C4-C5 68°; C6-N7-S8-H23 164°, 3.1
4: C1-N2-C4-C5 51°; C6-N7-S8-H23 163°, 3.7

**CN(C)[C@@H]1CCN([N+](=O)[O-])C(=O)C1**

1: C1-N2-C4-C5 -64°; C6-N7-N8-O9 -12°, 0.0
2: C1-N2-C4-C5 178°; C6-N7-N8-O9 13°, 5.5
3: C1-N2-C4-C5 72°; C6-N7-N8-O9 162°, 15.8
4: C1-N2-C4-C5 -61°; C6-N7-N8-O9 164°, 16.1
5: C1-N2-C4-C5 -62°; C6-N7-N8-O9 -15°, 19.1

**CN(C)N1CC[C@@H](C(C)(C)C)CC1=O**

1: C1-N2-N4-C5 111°; C6-C7-C8-C9 54°, 0.0
2: C1-N2-N4-C5 122°; C6-C7-C8-C9 -169°, 10.4
3: C1-N2-N4-C5 -107°; C6-C7-C8-C9 -56°, 12.2
4: C1-N2-N4-C5 -65°; C6-C7-C8-C9 175°, 18.1

**CN1CC[C@@H](C#N)CC1=O**

1: differs in other angles, 0.0
2: differs in other angles, 12.3
3: differs in other angles, 16.8